Calculated reaction energies (gas phase, 298.15 K, from a machine-learned potential, ±0.6 kcal/mol):

| reaction | ΔH (kcal/mol) | ΔG (kcal/mol) |
| --- | --- | --- |
| C#CN1CCOC(F)C1 + ClCl (chlorine) -> C#CN1CC(F)OC(Cl)C1 + Cl (hydrogen chloride) | -29.3 | -28.8 |
| C#CN1CCOC(F)C1 + ClCl (chlorine) -> C#CN1CCOC(F)C1Cl + Cl (hydrogen chloride) | -31.3 | -30.6 |
| C#CN1CCOC(F)C1 + [H][H] (hydrogen) -> C=CN1CCOC(F)C1 | -47.5 | -38.2 |
| C#CN1CCOC(N)C1 + [H][H] (hydrogen) -> C=CN1CCOC(N)C1 | -47.1 | -37.8 |
| C#CN1CCOC(N)C1 + ClCl (chlorine) -> C#CN1CCOC(N)C1Cl + Cl (hydrogen chloride) | -32.3 | -31.4 |
| C#CN1CCOC(N)C1 + ClCl (chlorine) -> C#CN1CC(N)OC(Cl)C1 + Cl (hydrogen chloride) | -30.8 | -30.2 |
| C#CN1CCOC(O)C1 + [H][H] (hydrogen) -> C=CN1CCOC(O)C1 | -47.0 | -38.1 |
| C#CN1CCOC(O)C1 -> C#CN1CCOC(=O)C1 + [H][H] (hydrogen) | 9.7 | 0.1 |
| C#CN1CCOC(O)C1 + ClCl (chlorine) -> C#CN1CCOC(O)C1Cl + Cl (hydrogen chloride) | -32.4 | -31.9 |
| C#CN1CCOC(O)C1 -> C#CN1C=COCC1 + O (water) | 12.6 | 0.3 |
| C#CN1CCOC(O)C1 + ClCl (chlorine) -> C#CN1CCOC(O)(Cl)C1 + Cl (hydrogen chloride) | -34.4 | -33.9 |
| C#CN1CCOCC1 + ClCl (chlorine) -> C#CN1CCOCC1Cl + Cl (hydrogen chloride) | -31.7 | -31.1 |
| C#CN1CCOCC1 + ClCl (chlorine) -> C#CN1CCOC(Cl)C1 + Cl (hydrogen chloride) | -31.9 | -31.3 |
| C#CN1CCOCC1 + [H][H] (hydrogen) -> C=CN1CCOCC1 | -47.0 | -37.7 |
| C1CN(C2CC2)CCO1 + [H][H] (hydrogen) -> CCCN1CCOCC1 | -34.4 | -26.7 |
| C1CN(C2CC2)CCO1 + ClCl (chlorine) -> ClC1CN(C2CC2)CCO1 + Cl (hydrogen chloride) | -32.9 | -32.3 |
| C1CN(C2CC2)CCO1 + [H][H] (hydrogen) -> CC(C)N1CCOCC1 | -35.0 | -27.2 |
| C1CN(C2CC2)CCO1 + ClCl (chlorine) -> ClC1COCCN1C1CC1 + Cl (hydrogen chloride) | -34.4 | -33.9 |
| C1COC(C2CC2)CN1 + [H][H] (hydrogen) -> CCCC1CNCCO1 | -36.3 | -28.7 |
| C1COC(C2CC2)CN1 + [H][H] (hydrogen) -> CC(C)C1CNCCO1 | -37.3 | -29.3 |
| C1COC(C2CC2)CN1 + ClCl (chlorine) -> ClC1(C2CC2)CNCCO1 + Cl (hydrogen chloride) | -35.9 | -34.9 |
| C1COC(C2CC2)CN1 + ClCl (chlorine) -> ClC1NCCOC1C1CC1 + Cl (hydrogen chloride) | -34.7 | -34.1 |
| C1COCCN1 + ClCl (chlorine) -> ClC1CNCCO1 + Cl (hydrogen chloride) | -34.9 | -34.3 |
| C1COCCN1 + ClCl (chlorine) -> ClC1COCCN1 + Cl (hydrogen chloride) | -35.5 | -34.9 |
| C=CC1CN(C)CCO1 + [H][H] (hydrogen) -> CCC1CN(C)CCO1 | -31.6 | -23.0 |
| C=CC1CN(C)CCO1 + ClCl (chlorine) -> C=CC1CN(C)CC(Cl)O1 + Cl (hydrogen chloride) | -32.3 | -31.8 |
| C=CC1CN(C)CCO1 + Br (hydrogen bromide) -> CC(Br)C1CN(C)CCO1 | -20.1 | -9.3 |
| C=CC1CN(C)CCO1 + Br (hydrogen bromide) -> CN1CCOC(CCBr)C1 | -19.0 | -8.2 |
| C=CC1CN(C)CCO1 + ClCl (chlorine) -> C=CC1CN(CCl)CCO1 + Cl (hydrogen chloride) | -33.6 | -33.3 |
| C=CC1CN(C)CCO1 + C (methane) -> C=C (ethylene) + CC1CN(C)CCO1 | 3.5 | 2.6 |
| C=CC1CN(C)CCO1 + BrBr (bromine) -> CN1CCOC(C(Br)CBr)C1 | -26.0 | -14.6 |
| C=CC1CN(C)CCO1 + Cl (hydrogen chloride) -> CN1CCOC(CCCl)C1 | -15.3 | -4.6 |